## Enthalpies of isomers of C12H13F3O, calculated (gas phase, 298.15 K, machine-learned potential, ±0.3 kcal/mol)

isomer: relative enthalpy (kcal/mol)
- FC(F)(F)[C@H]1CO[C@@H](Cc2ccccc2)C1: 0.2
- FC(F)(F)[C@H]1CO[C@H](Cc2ccccc2)C1: 0.0